Conformers (calculated, gas phase, atoms numbered as in the SMILES, hydrogens last, ±0.4 kJ/mol)

Cc1ccc(OP(C)C)c(N(C)C)c1:

| conformer | shape | ΔE (kJ/mol) |
| --- | --- | --- |
| 1 | C4-C5-O6-P7 -109°; C5-O6-P7-C8 -133°; C5-C10-N11-C12 70° | 0.0 |
| 2 | C4-C5-O6-P7 -108°; C5-O6-P7-C8 -132°; C5-C10-N11-C12 71° | 0.1 |
| 3 | C4-C5-O6-P7 67°; C5-O6-P7-C8 -179°; C5-C10-N11-C12 166° | 3.8 |
| 4 | C4-C5-O6-P7 -134°; C5-O6-P7-C8 140°; C5-C10-N11-C12 70° | 5.4 |

Cc1ccc(Oc2c(F)cccc2CO)nn1:

| conformer | shape | ΔE (kJ/mol) |
| --- | --- | --- |
| 1 | C4-C5-O6-C7 -162°; C5-O6-C7-C8 100°; C12-C13-C14-O15 -77°; C13-C14-O15-H28 -56°; hydrogen bond O15-H···N16 2.08 Å | 0.0 |
| 2 | C4-C5-O6-C7 158°; C5-O6-C7-C8 -96°; C12-C13-C14-O15 78°; C13-C14-O15-H28 55°; hydrogen bond O15-H···N16 2.07 Å | 0.1 |
| 3 | C4-C5-O6-C7 171°; C5-O6-C7-C8 -73°; C12-C13-C14-O15 -114°; C13-C14-O15-H28 -60° | 9.2 |
| 4 | C4-C5-O6-C7 -171°; C5-O6-C7-C8 79°; C12-C13-C14-O15 3°; C13-C14-O15-H28 -177° | 13.4 |